Calculated electron affinities of radicals (gas phase, 298.15 K, ±0.4 kcal/mol)

| radical | anion | electron affinity (kcal/mol) |
| --- | --- | --- |
| [C]#CCN=C=O | [C-]#CCN=C=O | 77.7 |